## Deprotonation enthalpies of NCc1cnco1, computed (gas phase, 298.15 K, machine-learned potential, ±1.8 kJ/mol)

ion formed: atom; deprotonation enthalpy (kJ/mol)
[NH-]Cc1cnco1: N; 1624.9